# Bonds broken and formed (computed, gas phase, 298.15 K, bond dissociation enthalpies in kJ/mol, from a machine-learned potential, ±2 kJ/mol)

CCC1CNC(SC)OC1 + hydrogen, [H][H] → CSC1NCC(C)CO1 + methane, C; broken C-C in CCC1CNC(SC)OC1 372, H-H in hydrogen, [H][H] 435; formed C-H in CSC1NCC(C)CO1 425, C-H in methane, C 438; ΔH 807 - 863 = -56 kJ/mol

COC(=O)C(C)O + hydrogen peroxide, OO → water, O + COC(=O)C(C)(O)O; broken H-C in COC(=O)C(C)O 344, O-O in hydrogen peroxide, OO 210; formed H-O in water, O 496, C-O in COC(=O)C(C)(O)O 353; ΔH 554 - 849 = -295 kJ/mol

CC(C)(C)c1ccc2ccc(Cl)nc2c1 + chlorine, ClCl → chloromethane, CCl + CC(C)(Cl)c1ccc2ccc(Cl)nc2c1; broken C-C in CC(C)(C)c1ccc2ccc(Cl)nc2c1 312, Cl-Cl in chlorine, ClCl 242; formed C-Cl in chloromethane, CCl 350, C-Cl in CC(C)(Cl)c1ccc2ccc(Cl)nc2c1 301; ΔH 554 - 651 = -97 kJ/mol